# Calculated deprotonation enthalpies (isolated molecules, 298.15 K, from a machine-learned potential, ±3 kJ/mol)

## ON=C(Cl)c1ccoc1

| ion formed | atom | deprotonation enthalpy (kJ/mol) |
| --- | --- | --- |
| [O-]N=C(Cl)c1ccoc1 | O | 1449.7 |

## ON=C(Cl)c1nsnc1S

| ion formed | atom | deprotonation enthalpy (kJ/mol) |
| --- | --- | --- |
| ON=C(Cl)c1nsnc1[S-] | S | 1367.6 |

## ON=C(O)C1CNCO1

| ion formed | atom | deprotonation enthalpy (kJ/mol) |
| --- | --- | --- |
| [O-]C(=NO)C1CNCO1 | O | 1403.2 |

## ON=C(O)c1ccc(B(O)O)cc1CC(Cl)C(S)c1cn[nH]n1

| ion formed | atom | deprotonation enthalpy (kJ/mol) |
| --- | --- | --- |
| ON=C(O)c1ccc(B(O)O)cc1CC(Cl)C(S)c1cn[n-]n1 | N | 1382.8 |
| [O-]N=C(O)c1ccc(B(O)O)cc1CC(Cl)C(S)c1cn[nH]n1 | O | 1393.6 |
| [O-]C(=NO)c1ccc(B(O)O)cc1CC(Cl)C(S)c1cn[nH]n1 | O | 1404.2 |
| ON=C(O)c1ccc(B(O)O)cc1CC(Cl)C([S-])c1cn[nH]n1 | S | 1408.8 |
| [O-]B(O)c1ccc(C(O)=NO)c(CC(Cl)C(S)c2cn[nH]n2)c1 | O | 1479.7 |

## ON=C(c1csnn1)C(F)F

| ion formed | atom | deprotonation enthalpy (kJ/mol) |
| --- | --- | --- |
| [O-]N=C(c1csnn1)C(F)F | O | 1395.6 |

## ON=C(c1nnns1)C(COCn1ccnn1)C1CO1

| ion formed | atom | deprotonation enthalpy (kJ/mol) |
| --- | --- | --- |
| [O-]N=C(c1nnns1)C(COCn1ccnn1)C1CO1 | O | 1331.8 |

## ON=CC(CCc1cc[nH]c1)c1nncs1

| ion formed | atom | deprotonation enthalpy (kJ/mol) |
| --- | --- | --- |
| ON=CC(CCc1cc[n-]c1)c1nncs1 | N | 1453.7 |
| [O-]N=CC(CCc1cc[nH]c1)c1nncs1 | O | 1475.0 |

## ON=CC(Sc1nnco1)C(O)c1ccncc1

| ion formed | atom | deprotonation enthalpy (kJ/mol) |
| --- | --- | --- |
| [O-]N=CC(Sc1nnco1)C(O)c1ccncc1 | O | 1413.6 |
| [O-]C(c1ccncc1)C(C=NO)Sc1nnco1 | O | 1445.5 |

## ON=CC(c1cnnnc1)c1cccnn1

| ion formed | atom | deprotonation enthalpy (kJ/mol) |
| --- | --- | --- |
| [O-]N=CC(c1cnnnc1)c1cccnn1 | O | 1406.8 |

## ON=CC1(C(F)(F)F)CCc2nnsc2CC1OC(F)(F)F

| ion formed | atom | deprotonation enthalpy (kJ/mol) |
| --- | --- | --- |
| [O-]N=CC1(C(F)(F)F)CCc2nnsc2CC1OC(F)(F)F | O | 1417.8 |